Bond strengths, calculated (gas phase, 298.15 K, some bonds left out, machine-learned potential, ±0.4 kcal/mol):

C=CBCN:

| bond | radicals formed | bond dissociation enthalpy (kcal/mol) |
| --- | --- | --- |
| C-B | vinyl radical, [CH]=C + [BH]CN | 116.1 |
| C-N | [CH2]BC=C + amino radical, [NH2] | 75.5 |
| C-H | [CH]=CBCN + hydrogen atom, [H] | 108.4 |
| C-H | C=[C]BCN + hydrogen atom, [H] | 96.5 |
| B-H | C=C[B]CN + hydrogen atom, [H] | 104.9 |
| C-H | C=CB[CH]N + hydrogen atom, [H] | 69.7 |
| N-H | C=CBC[NH] + hydrogen atom, [H] | 98.5 |

C=CCBC:

| bond | radicals formed | bond dissociation enthalpy (kcal/mol) |
| --- | --- | --- |
| C-C | vinyl radical, [CH]=C + [CH2]BC | 93.1 |
| C-B | allyl radical, [CH2]C=C + [BH]C | 88.3 |
| C-H | [CH]=CCBC + hydrogen atom, [H] | 111.2 |
| C-H | C=[C]CBC + hydrogen atom, [H] | 106.9 |
| C-H | C=C[CH]BC + hydrogen atom, [H] | 79.0 |
| B-H | C=CC[B]C + hydrogen atom, [H] | 104.1 |
| C-H | [CH2]BCC=C + hydrogen atom, [H] | 95.5 |

C=CCBCF:

| bond | radicals formed | bond dissociation enthalpy (kcal/mol) |
| --- | --- | --- |
| C-C | vinyl radical, [CH]=C + [CH2]BCF | 92.8 |
| C-B | allyl radical, [CH2]C=C + [BH]CF | 90.1 |
| C-F | [CH2]BCC=C + fluorine atom, [F] | 102.9 |
| C-H | [CH]=CCBCF + hydrogen atom, [H] | 111.5 |
| C-H | C=[C]CBCF + hydrogen atom, [H] | 107.6 |
| C-H | C=C[CH]BCF + hydrogen atom, [H] | 78.7 |
| B-H | C=CC[B]CF + hydrogen atom, [H] | 104.7 |
| C-H | C=CCB[CH]F + hydrogen atom, [H] | 87.2 |